Geometry and vibrations, computed (gas phase, Å, at the energy minimum)

CC(=O)O[C@H]1C[C@H]([N+](=O)[O-])C(=O)O1, C6H7NO6

20
CC(=O)O[C@H]1C[C@H]([N+](=O)[O-])C(=O)O1 C6H7NO6
C 1.37 1.29 -2.81
C 0.70 0.68 -1.63
O -0.44 0.28 -1.58
O 1.55 0.60 -0.58
C 1.09 -0.05 0.60
C -0.18 0.53 1.22
C -1.25 -0.51 0.96
N -1.97 -0.93 2.20
O -1.28 -1.21 3.17
O -3.18 -0.96 2.16
C -0.47 -1.73 0.45
O -0.91 -2.81 0.21
O 0.84 -1.41 0.33
H 1.87 2.22 -2.53
H 2.13 0.61 -3.18
H 0.63 1.48 -3.59
H 1.95 0.00 1.26
H -0.42 1.50 0.80
H -0.03 0.64 2.30
H -2.00 -0.23 0.24

Vibrational wavenumbers, cm⁻¹: 42, 52, 69, 86, 101, 145, 172, 207, 260, 342, 383, 460, 484, 521, 562, 613, 676, 687, 711, 778, 785, 844, 876, 932, 962, 1013, 1047, 1069, 1075, 1102, 1137, 1177, 1247, 1273, 1275, 1316, 1352, 1384, 1404, 1412, 1439, 1479, 1480, 1487, 1624, 1807, 1883, 3068, 3105, 3144, 3155, 3170, 3186, 3194
Zero-point energy: 3.921 eV
Entropy at 298.15 K (vibrations below 60 cm^-1 counted as 60): 459.0 J/(mol K)
Rotational constants (GHz): 1.756, 0.510, 0.504

CSC/C=C/C(=O)CCl, C6H9ClOS

18
CSC/C=C/C(=O)CCl C6H9ClOS
C -1.53 -1.71 1.41
S 0.07 -2.22 2.04
C 0.99 -0.67 1.80
C 1.15 -0.37 0.36
C 0.51 0.62 -0.27
C 0.68 0.84 -1.72
O 1.43 0.19 -2.41
C -0.13 1.96 -2.35
Cl -1.85 1.84 -1.93
H -2.18 -2.58 1.47
H -1.94 -0.90 2.01
H -1.46 -1.39 0.37
H 0.48 0.14 2.33
H 1.96 -0.84 2.28
H 1.78 -1.03 -0.22
H -0.15 1.29 0.27
H -0.03 1.90 -3.43
H 0.23 2.92 -1.99

Vibrational wavenumbers, cm⁻¹: 20, 50, 70, 86, 122, 151, 180, 237, 270, 324, 397, 426, 564, 635, 709, 754, 786, 844, 866, 924, 946, 980, 997, 1017, 1079, 1131, 1190, 1233, 1249, 1279, 1320, 1358, 1361, 1467, 1468, 1475, 1491, 1680, 1752, 3043, 3055, 3087, 3115, 3132, 3148, 3173, 3176, 3180
Zero-point energy: 3.781 eV
Entropy at 298.15 K (vibrations below 60 cm^-1 counted as 60): 445.8 J/(mol K)
Rotational constants (GHz): 1.859, 0.530, 0.446

C=C/C=C(/C(N)=O)C(=O)C#CC, C9H9NO2

21
C=C/C=C(/C(N)=O)C(=O)C#CC C9H9NO2
C 2.14 -0.02 -2.31
C 1.23 -0.27 -1.35
C 1.48 0.14 0.01
C 0.70 -0.02 1.11
C 1.34 0.44 2.41
N 0.72 0.04 3.55
O 2.34 1.13 2.40
C -0.66 -0.61 1.10
O -1.10 -1.27 2.03
C -1.50 -0.34 -0.05
C -2.26 -0.08 -0.95
C -3.16 0.24 -2.05
H 1.97 -0.33 -3.33
H 3.06 0.49 -2.09
H 0.32 -0.79 -1.60
H 2.44 0.59 0.21
H 1.16 0.30 4.41
H -0.03 -0.63 3.51
H -3.94 -0.52 -2.15
H -3.64 1.20 -1.88
H -2.61 0.30 -2.99

Vibrational wavenumbers, cm⁻¹: 28, 31, 56, 61, 113, 123, 171, 207, 257, 266, 330, 353, 376, 396, 400, 411, 449, 582, 622, 643, 683, 743, 750, 803, 883, 954, 979, 982, 1030, 1050, 1058, 1069, 1131, 1205, 1260, 1330, 1364, 1396, 1417, 1456, 1485, 1488, 1604, 1618, 1669, 1676, 1753, 2291, 3052, 3128, 3135, 3150, 3157, 3211, 3249, 3562, 3719
Zero-point energy: 4.362 eV
Entropy at 298.15 K (vibrations below 60 cm^-1 counted as 60): 480.3 J/(mol K)
Rotational constants (GHz): 1.139, 0.656, 0.451

Nc1ccc(CC(=O)[C@H](O)CO)cc1, C10H13NO3

27
Nc1ccc(CC(=O)[C@H](O)CO)cc1 C10H13NO3
N -1.42 3.93 -1.34
C -1.28 2.57 -1.05
C -1.61 2.08 0.21
C -1.42 0.73 0.52
C -0.90 -0.15 -0.43
C -0.68 -1.61 -0.11
C 0.77 -2.00 -0.22
O 1.16 -2.89 -0.95
C 1.80 -1.24 0.62
O 3.05 -1.87 0.49
C 1.42 -1.22 2.09
O 1.20 -2.53 2.57
C -0.59 0.35 -1.69
C -0.77 1.69 -2.00
H -2.10 4.41 -0.78
H -1.53 4.14 -2.32
H -2.00 2.75 0.96
H -1.68 0.37 1.50
H -1.02 -1.83 0.90
H -1.23 -2.26 -0.80
H 1.84 -0.21 0.24
H 2.95 -2.51 -0.23
H 0.51 -0.66 2.24
H 2.23 -0.73 2.64
H 2.00 -3.03 2.38
H -0.19 -0.32 -2.45
H -0.51 2.05 -2.99

Vibrational wavenumbers, cm⁻¹: 24, 47, 52, 80, 104, 149, 194, 253, 282, 301, 344, 356, 399, 410, 417, 438, 465, 508, 538, 565, 614, 625, 653, 694, 741, 773, 833, 839, 844, 877, 906, 945, 956, 975, 1009, 1034, 1084, 1090, 1123, 1145, 1169, 1201, 1214, 1226, 1233, 1276, 1308, 1313, 1342, 1358, 1362, 1381, 1423, 1448, 1471, 1476, 1513, 1560, 1632, 1658, 1676, 1759, 3008, 3044, 3056, 3112, 3120, 3165, 3167, 3182, 3185, 3571, 3674, 3696, 3810
Zero-point energy: 6.043 eV
Entropy at 298.15 K (vibrations below 60 cm^-1 counted as 60): 486.6 J/(mol K)
Rotational constants (GHz): 1.380, 0.359, 0.336

CC(=O)O[C@H](CN(C)C)c1ccco1, C10H15NO3

29
CC(=O)O[C@H](CN(C)C)c1ccco1 C10H15NO3
C 1.47 -1.36 2.88
C 0.31 -1.09 1.97
O -0.69 -1.76 1.89
O 0.53 0.03 1.25
C -0.43 0.33 0.22
C 0.18 -0.06 -1.11
N 0.49 -1.47 -1.19
C 1.41 -1.74 -2.28
C -0.72 -2.27 -1.35
C -0.76 1.78 0.29
C -1.87 2.45 0.68
C -1.58 3.84 0.53
C -0.31 3.90 0.05
O 0.21 2.66 -0.11
H 1.25 -2.22 3.50
H 1.66 -0.48 3.50
H 2.36 -1.54 2.28
H -1.34 -0.23 0.42
H 1.11 0.50 -1.23
H -0.50 0.26 -1.92
H 2.32 -1.17 -2.14
H 0.98 -1.47 -3.26
H 1.66 -2.80 -2.29
H -1.37 -2.14 -0.49
H -0.44 -3.33 -1.40
H -1.26 -2.01 -2.27
H -2.78 2.00 1.05
H -2.22 4.67 0.74
H 0.33 4.72 -0.22

Vibrational wavenumbers, cm⁻¹: 43, 48, 58, 73, 78, 90, 111, 157, 227, 251, 257, 267, 316, 325, 358, 407, 465, 469, 553, 601, 611, 634, 698, 755, 802, 829, 867, 884, 893, 901, 944, 974, 1024, 1031, 1064, 1066, 1072, 1072, 1102, 1108, 1127, 1186, 1190, 1210, 1251, 1278, 1286, 1313, 1317, 1339, 1363, 1410, 1420, 1430, 1446, 1470, 1480, 1487, 1490, 1496, 1504, 1515, 1517, 1548, 1648, 1797, 2931, 2938, 2943, 3066, 3077, 3088, 3093, 3120, 3126, 3142, 3144, 3181, 3259, 3269, 3292
Zero-point energy: 6.613 eV
Entropy at 298.15 K (vibrations below 60 cm^-1 counted as 60): 512.0 J/(mol K)
Rotational constants (GHz): 0.923, 0.475, 0.379

FC(F)(F)Oc1cnnc(/C=N/c2cccnc2)c1, C11H7F3N4O

26
FC(F)(F)Oc1cnnc(/C=N/c2cccnc2)c1 C11H7F3N4O
F 1.76 2.65 -2.56
C 3.00 2.42 -2.12
F 3.82 3.23 -2.74
F 3.02 2.70 -0.82
O 3.41 1.16 -2.37
C 2.73 0.10 -1.83
C 3.27 -1.16 -2.11
N 2.75 -2.29 -1.67
N 1.65 -2.26 -0.92
C 1.10 -1.08 -0.63
C -0.12 -1.16 0.19
N -0.76 -0.11 0.51
C -1.90 -0.24 1.33
C -3.01 0.56 1.07
C -4.12 0.43 1.88
C -4.07 -0.47 2.94
N -3.00 -1.21 3.23
C -1.94 -1.09 2.43
C 1.60 0.16 -1.06
H 4.16 -1.24 -2.72
H -0.43 -2.17 0.47
H -2.99 1.25 0.24
H -5.01 1.02 1.71
H -4.92 -0.60 3.60
H -1.06 -1.67 2.70
H 1.09 1.06 -0.77

Vibrational wavenumbers, cm⁻¹: 26, 38, 43, 56, 78, 107, 142, 179, 211, 254, 282, 314, 342, 371, 415, 428, 458, 493, 529, 547, 571, 611, 627, 637, 642, 693, 720, 721, 757, 797, 825, 869, 917, 921, 934, 940, 966, 999, 1002, 1022, 1035, 1040, 1059, 1118, 1128, 1178, 1215, 1231, 1238, 1244, 1253, 1263, 1312, 1318, 1359, 1368, 1430, 1451, 1468, 1512, 1602, 1614, 1629, 1633, 1681, 3090, 3165, 3182, 3199, 3206, 3213, 3240
Zero-point energy: 4.783 eV
Entropy at 298.15 K (vibrations below 60 cm^-1 counted as 60): 526.4 J/(mol K)
Rotational constants (GHz): 0.703, 0.167, 0.141